## Computed bond lengths and angles of CC(C)(C)/C=N\C(=O)Cc1ccc(N)cc1 (gas phase, atoms numbered as in the SMILES, hydrogens last)

bond,length (Å)
C1-C2,1.534
C2-C3,1.532
C2-C4,1.522
C2-C5,1.511
C5=N6,1.265
N6-C7,1.389
C7=O8,1.211
C7-C9,1.525
C9-C10,1.504
C10:C11,1.393
C11:C12,1.389
C12:C13,1.395
C13-N14,1.397
C13:C15,1.397
C15:C16,1.387
C16:C10,1.395

angle,value (degrees)
C1-C2-C3,109.4
C1-C2-C4,109.9
C1-C2-C5,106.6
C3-C2-C4,109.7
C3-C2-C5,106.6
C4-C2-C5,114.6
C2-C5-N6,131.8
C5-N6-C7,129.6
N6-C7-O8,122.9
N6-C7-C9,114.1
O8-C7-C9,122.1
C7-C9-C10,115.6
C9-C10-C11,120.8
C9-C10-C16,121.5